Calculated conformers of CCc1ccc2c(OC(F)(F)F)nncc2c1 (isolated molecules, atoms numbered as in the SMILES, hydrogens last, ±0.1 kcal/mol)

conformer: shape | energy above the lowest (kcal/mol)
- 1: C1-C2-C3-C4 -77°; C6-C7-O8-C9 179°; C7-O8-C9-F10 -180° | 0.00
- 2: C1-C2-C3-C4 -180°; C6-C7-O8-C9 -179°; C7-O8-C9-F10 -63° | 0.37